# Bonds broken and formed, computed (gas phase, 298.15 K, bond dissociation enthalpies in kJ/mol, machine-learned potential, ±2 kJ/mol)

CC=Cc1cccc(C(N)=O)c1 + [H][H] (hydrogen) → C (methane) + C=Cc1cccc(C(N)=O)c1: ΔH -42 kJ/mol
  broken: C-C in CC=Cc1cccc(C(N)=O)c1 425, H-H in [H][H] (hydrogen) 435
  formed: C-H in C (methane) 438, C-H in C=Cc1cccc(C(N)=O)c1 464